# Enthalpies of isomers (computed, gas phase, 298.15 K)

## C11H11ClN2O2 (±0.7 kcal/mol)

isomer: enthalpy above the lowest of these (kcal/mol)
C=C[C@H](N/C=C/c1ccc(Cl)cc1)[N+](=O)[O-]: 97.6
C=C[C@H](N/C=C\[N+](=O)[O-])c1ccc(Cl)cc1: 96.9
N#CC[C@H](Cl)CCc1ccc([N+](=O)[O-])cc1: 73.0
CC(=O)NCC(=O)/N=C/c1ccc(Cl)cc1: 5.9
CC(=O)N/C=N\C(=O)Cc1ccc(Cl)cc1: 0.0

## C13H16O2 (±0.7 kcal/mol)

C=C[C@H](O)CC(=O)CCc1ccccc1: 3.2
C=C(C)CC(=O)C[C@H](O)c1ccccc1: 0.0

## C11H14N2 (±0.2 kcal/mol)

c1nncc2c1C[C@H]1CCC[C@@H]1C2: 0.2
c1nncc2c1C[C@@H]1CCC[C@@H]1C2: 0.0

## C19H29NOS2 (±0.3 kcal/mol)

CN(C)[C@H]1CCC[C@H]([C@H](O)c2ccccc2S[C@H]2CCCS2)C1: 4.2
CN(C)[C@H]1CCC[C@@H]([C@H](O)c2ccccc2S[C@H]2CCCS2)C1: 1.8
CN(C)[C@H]1CCC[C@H]([C@H](O)c2ccccc2S[C@@H]2CCCS2)C1: 1.6
CN(C)[C@H]1CCC[C@H]([C@@H](O)c2ccccc2S[C@H]2CCCS2)C1: 0.0

## C9H6F4N6O3S (±0.3 kcal/mol)

O=S(=O)(COC(F)(F)F)c1nnnn1/C=C(/F)c1cncnc1: 1.2
O=S(=O)(COC(F)(F)F)c1nnnn1/C=C(\F)c1cncnc1: 0.0

## C13H28N2O (±0.3 kcal/mol)

CC(C)(C)O[C@H]1C[C@@H](C(C)(C)CN)CCN1: 1.7
CC(C)(C)O[C@H]1C[C@H](C(C)(C)CN)CCN1: 0.0

## C10H17NO2 (±0.2 kcal/mol)

C=C[C@H](CO)C[C@@H](C=C)NC(C)=O: 2.1
C=C[C@H](CO)C[C@H](C=C)NC(C)=O: 0.0

## C10H8FNO4 (±0.7 kcal/mol)

O=C(/C=C/F)OCc1ccc([N+](=O)[O-])cc1: 11.0
O=C(F)/C=C/[C@H](O)c1ccc([N+](=O)[O-])cc1: 6.0
O=C1OC[C@H](c2ccc(F)cc2)[C@H]1[N+](=O)[O-]: 0.0